## Isomers, computed (gas phase, 298.15 K)

### C14H16O2 (±0.7 kcal/mol)

isomer: enthalpy above the lowest of these (kcal/mol)
C=CCC(=O)O[C@H](C=C)Cc1ccccc1: 4.7
Cc1ccc(/C(O)=C/C(=O)CC2CC2)cc1: 0.0
C#CCOC(=O)c1cccc(C(C)(C)C)c1: 15.4
CC(=O)O/C(=C\c1ccc(C)cc1)C1CC1: 4.4

### C6H11ClO2 (±0.4 kcal/mol)

CC(=O)CCC[C@H](O)Cl: 13.4
CC(=O)OCCCCCl: 7.3
COC(=O)CCCCCl: 9.7
COCC[C@H](Cl)[C@H]1CO1: 56.4
O=CCC[C@H](Cl)CCO: 22.5
O=C(O)CCCCCCl: 0.0

### C11H16ClN3O6S (±0.3 kcal/mol)

COC(=O)[C@]1(/C=N/O)CS[C@@]2([N+](=O)[O-])[C@@H](NO)CC[C@@H]2[C@H]1Cl: 0.3
COC(=O)[C@]1(/C=N/O)CS[C@@]2([N+](=O)[O-])[C@@H](CC[C@@H]2NO)[C@@H]1Cl: 1.2
COC(=O)[C@]1(/C=N/O)CS[C@]2([N+](=O)[O-])[C@@H](CC[C@@H]2NO)[C@@H]1Cl: 0.0
COC(=O)[C@]1(/C=N/O)CS[C@@]2([N+](=O)[O-])[C@H](NO)CC[C@H]2[C@@H]1Cl: 0.3

### C6H16N2OSSi (±0.2 kcal/mol)

C[Si](C)(C)[C@H]1O[C@@H](NN)CS1: 0.0
C[Si](C)(C)[C@H]1O[C@H](NN)CS1: 1.1

### C8H10N2OS (±0.5 kcal/mol)

C=C[C@H](S/C=C\CC#N)C(N)=O: 20.1
CC(=O)N/C=N/Cc1cccs1: 0.0

### C5H6F3NO2 (±0.2 kcal/mol)

NC(=O)[C@H](O)/C=C\C(F)(F)F: 1.2
NC(=O)[C@H](O)/C=C/C(F)(F)F: 0.0

### C9H9FO2 (±0.2 kcal/mol)

O/C(=C/F)COc1ccccc1: 1.6
O/C(=C\F)COc1ccccc1: 0.0

### C7H12O3S (±0.5 kcal/mol)

CSC[C@H](OC(C)=O)C(C)=O: 3.9
C=C(CO/C=C\OC)[S@](C)=O: 81.0
C=C(CO/C=C/C)S(C)(=O)=O: 53.8
C=CCO[C@H](C=C)S(C)(=O)=O: 56.7
CS[C@H](C[C@H]1CO1)OC(C)=O: 32.6
C=CCOC/C=C/S(C)(=O)=O: 59.0
CC(=O)CC[C@H](S)OC(C)=O: 0.0
CSC[C@H](OC(C)=O)[C@@H]1CO1: 32.5